**Electron affinities of radicals, computed (gas phase, 298.15 K, ±0.02 eV)**

radical: anion, electron affinity (eV)
- [CH2]C(=O)NCN=CCN: [CH2-]C(=O)NCN=CCN, 1.877
- CC(=O)[N]CN=CCN: CC(=O)[N-]CN=CCN, 2.893
- CC(=O)NCN=CC[NH]: CC(=O)NCN=CC[NH-], 1.294